# Computed reaction enthalpies from bond strengths (isolated molecules, 298.15 K, bond dissociation enthalpies in kcal/mol, from a machine-learned potential, ±0.7 kcal/mol)

COCC1(S(=O)(=O)CN(C)C)CC(B(O)O)NC1CO + ammonia (N) → hydroxylamine (NO) + COCC1(S(=O)(=O)CN(C)C)CC(B(O)O)NC1C; broken O-C in COCC1(S(=O)(=O)CN(C)C)CC(B(O)O)NC1CO 95.6, N-H in ammonia (N) 107.2; formed O-N in hydroxylamine (NO) 63.6, C-H in COCC1(S(=O)(=O)CN(C)C)CC(B(O)O)NC1C 104.0; ΔH 202.8 - 167.6 = 35.2 kcal/mol